Conformers (computed, gas phase, atoms numbered as in the SMILES, hydrogens last, ±0.4 kJ/mol):

NCCc1cccc(-c2ccccc2)c1:

{"conformer": "1", "shape": "H16-N1-C2-C3 177°; N1-C2-C3-C4 63°; C2-C3-C4-C5 -96°; C7-C8-C9-C10 -141°", "energy_above_the_lowest_kj_per_mol": 0.0}
{"conformer": "2", "shape": "H16-N1-C2-C3 68°; N1-C2-C3-C4 178°; C2-C3-C4-C5 -86°; C7-C8-C9-C10 -141°", "energy_above_the_lowest_kj_per_mol": 3.6}
{"conformer": "3", "shape": "H16-N1-C2-C3 -176°; N1-C2-C3-C4 179°; C2-C3-C4-C5 -90°; C7-C8-C9-C10 141°", "energy_above_the_lowest_kj_per_mol": 3.7}
{"conformer": "4", "shape": "H16-N1-C2-C3 -66°; N1-C2-C3-C4 -179°; C2-C3-C4-C5 -93°; C7-C8-C9-C10 -39°", "energy_above_the_lowest_kj_per_mol": 3.8}

NCCc1cccc(C2CC2)c1:

{"conformer": "1", "shape": "H13-N1-C2-C3 -179°; N1-C2-C3-C4 -63°; C2-C3-C4-C5 -80°; C7-C8-C9-C10 -145°", "energy_above_the_lowest_kj_per_mol": 0.0}
{"conformer": "2", "shape": "H13-N1-C2-C3 59°; N1-C2-C3-C4 -179°; C2-C3-C4-C5 90°; C7-C8-C9-C10 147°", "energy_above_the_lowest_kj_per_mol": 4.2}
{"conformer": "3", "shape": "H13-N1-C2-C3 59°; N1-C2-C3-C4 180°; C2-C3-C4-C5 90°; C7-C8-C9-C10 -34°", "energy_above_the_lowest_kj_per_mol": 4.2}
{"conformer": "4", "shape": "H13-N1-C2-C3 -179°; N1-C2-C3-C4 -63°; C2-C3-C4-C5 -80°; C7-C8-C9-C10 125°", "energy_above_the_lowest_kj_per_mol": 4.8}
{"conformer": "5", "shape": "H13-N1-C2-C3 -63°; N1-C2-C3-C4 65°; C2-C3-C4-C5 -99°; C7-C8-C9-C10 54°", "energy_above_the_lowest_kj_per_mol": 5.0}